## Computed bonds broken and formed (gas phase, 298.15 K, bond dissociation enthalpies in kJ/mol, ±2 kJ/mol)

CS(=O)CSCOc1ccccc1 + Cl -> CS(=O)CSCCl + Oc1ccccc1: ΔH -7 kJ/mol
  broken: C-O in CS(=O)CSCOc1ccccc1 253, Cl-H in Cl 431
  formed: C-Cl in CS(=O)CSCCl 324, O-H in Oc1ccccc1 367